# Tautomers (calculated, gas phase, 298.15 K, ±0.3 to 0.7 kcal/mol)

tautomer A	tautomer B	ΔH (A to B) (kcal/mol)	ΔG (A to B) (kcal/mol)
COC(=O)c1cccc(N=C(O)CC2CC2)c1	COC(=O)c1cccc(NC(=O)CC2CC2)c1	-11.3	-11.5
COC(=O)c1cccc(NC(O)=CC2CC2)c1	COC(=O)c1cccc(NC(=O)CC2CC2)c1	-23.3	-23.5
N=C(O)c1ccc(C2CC2)[nH]1	NC(=O)c1ccc(C2CC2)[nH]1	-12.9	-13.5
N=C(O)C1C=CC(C2CC2)=N1	NC(=O)c1ccc(C2CC2)[nH]1	-27.9	-28.6
NC(O)=c1ccc(=C2CC2)[nH]1	NC(=O)c1ccc(C2CC2)[nH]1	-52.1	-51.7
NC(O)=C1C=CC(C2CC2)=N1	NC(=O)c1ccc(C2CC2)[nH]1	-18.6	-19.2
NC(O)=C(O)OCCO	NC(O)C(=O)OCCO	-25.5	-26.0
N=C(O)C(O)OCCO	NC(O)C(=O)OCCO	-11.4	-11.6
NC(=O)C(O)OCCO	NC(O)C(=O)OCCO	2.2	2.1
C#CCOC(O)C(=O)C(C)=O	C#CCOC(=O)C(O)C(C)=O	-16.3	-16.0
C#CCOC(=O)C(O)=C(C)O	C#CCOC(=O)C(O)C(C)=O	-0.3	-0.7
C#CCOC(=O)C(O)C(=C)O	C#CCOC(=O)C(O)C(C)=O	-10.7	-11.4
C#CCOC(=O)C(=O)C(C)O	C#CCOC(=O)C(O)C(C)=O	-5.8	-6.1
Sc1cc(Cl)[nH]n1	Sc1cc(Cl)n[nH]1	-1.3	-1.1
S=c1cc(Cl)[nH][nH]1	Sc1cc(Cl)n[nH]1	-12.9	-13.5
SC1=NN=C(Cl)C1	Sc1cc(Cl)n[nH]1	-16.3	-16.4
S=C1CC(Cl)=NN1	Sc1cc(Cl)n[nH]1	-7.7	-8.0